Enthalpies of homolysis (calculated, gas phase, 298.15 K, some bonds left out, from a machine-learned potential, ±0.5 kcal/mol):

CC(=O)NCC(=O)OCC#N:

bond,radicals formed,enthalpy of homolysis (kcal/mol)
C-C,[CH2]OC(=O)CNC(C)=O + [C]#N,113.7
C-O,CC(=O)NC[C]=O + N#CC[O],100.9
C-H,[CH2]C(=O)NCC(=O)OCC#N + hydrogen atom ([H]),98.5
C-N,acetyl radical (C[C]=O) + N#CCOC(=O)C[NH],96.6
C-H,CC(=O)NCC(=O)O[CH]C#N + hydrogen atom ([H]),91.2
C-N,CC([NH])=O + [CH2]C(=O)OCC#N,91.2
C-C,methyl radical ([CH3]) + N#CCOC(=O)CN[C]=O,89.6
C-C,[CH2]NC(C)=O + N#CCO[C]=O,88.6
C-H,CC(=O)N[CH]C(=O)OCC#N + hydrogen atom ([H]),83.2
C-O,CC(=O)NCC([O])=O + [CH2]C#N,77.8

O=S(=O)(NCS)c1cccc(F)c1:

bond,radicals formed,enthalpy of homolysis (kcal/mol)
C-F,O=S(=O)(NCS)c1c[c]ccc1 + fluorine atom ([F]),125.4
C-H,O=S(=O)(NCS)c1[c]c(F)ccc1 + hydrogen atom ([H]),117.0
C-H,O=S(=O)(NCS)c1[c]ccc(F)c1 + hydrogen atom ([H]),115.3
C-H,O=S(=O)(NCS)c1cc[c]c(F)c1 + hydrogen atom ([H]),115.1
C-H,O=S(=O)(NCS)c1c[c]cc(F)c1 + hydrogen atom ([H]),113.5
N-H,O=S(=O)([N]CS)c1cccc(F)c1 + hydrogen atom ([H]),100.4
C-H,O=S(=O)(N[CH]S)c1cccc(F)c1 + hydrogen atom ([H]),92.0
S-H,O=S(=O)(NC[S])c1cccc(F)c1 + hydrogen atom ([H]),87.8
C-S,O=[S](=O)NCS + Fc1c[c]ccc1,84.6
C-N,[NH]S(=O)(=O)c1cccc(F)c1 + [CH2]S,82.7
N-S,O=[S](=O)c1cccc(F)c1 + [NH]CS,72.9
C-S,[CH2]NS(=O)(=O)c1cccc(F)c1 + sulfanyl radical ([SH]),69.3

COc1ccc(C(F)(F)F)nn1:

bond,radicals formed,enthalpy of homolysis (kcal/mol)
C-F,COc1ccc([C](F)F)nn1 + fluorine atom ([F]),119.5
C-H,COc1[c]cc(C(F)(F)F)nn1 + hydrogen atom ([H]),113.7
C-H,COc1c[c]c(C(F)(F)F)nn1 + hydrogen atom ([H]),113.0
C-O,methoxy radical (C[O]) + FC(F)(F)c1cc[c]nn1,106.9
C-C,COc1cc[c]nn1 + F[C](F)F,104.8
C-H,[CH2]Oc1ccc(C(F)(F)F)nn1 + hydrogen atom ([H]),99.6
C-O,methyl radical ([CH3]) + [O]c1ccc(C(F)(F)F)nn1,79.0

NCOC(=O)C(N)C=O:

bond,radicals formed,enthalpy of homolysis (kcal/mol)
N-H,[NH]COC(=O)C(N)C=O + hydrogen atom ([H]),104.1
N-H,[NH]C(C=O)C(=O)OCN + hydrogen atom ([H]),102.5
C-O,NC[O] + NC([C]=O)C=O,99.9
C-H,N[CH]OC(=O)C(N)C=O + hydrogen atom ([H]),97.3
C-N,amino radical ([NH2]) + [CH2]OC(=O)C(N)C=O,91.4
C-H,NCOC(=O)C(N)[C]=O + hydrogen atom ([H]),90.4
C-N,NCOC(=O)[CH]C=O + amino radical ([NH2]),80.9
C-H,NCOC(=O)[C](N)C=O + hydrogen atom ([H]),70.7
C-C,NCO[C]=O + N[CH]C=O,65.9
C-C,N[CH]C(=O)OCN + formyl radical ([CH]=O),61.8

c1ccc(CNc2nn[nH]n2)cc1:

bond,radicals formed,enthalpy of homolysis (kcal/mol)
C-N,[NH]Cc1ccccc1 + [c]1nn[nH]n1,113.2
C-H,[c]1ccc(CNc2nn[nH]n2)cc1 + hydrogen atom ([H]),112.8
C-H,[c]1cccc(CNc2nn[nH]n2)c1 + hydrogen atom ([H]),112.6
C-H,[c]1ccccc1CNc1nn[nH]n1 + hydrogen atom ([H]),112.3
C-C,phenyl radical ([c]1ccccc1) + [CH2]Nc1nn[nH]n1,95.1
N-H,c1ccc(C[N]c2nn[nH]n2)cc1 + hydrogen atom ([H]),94.4
N-H,c1ccc(CNC2=N[N]N=N2)cc1 + hydrogen atom ([H]),92.4
C-H,[CH](Nc1nn[nH]n1)c1ccccc1 + hydrogen atom ([H]),81.3
C-N,benzyl radical ([CH2]c1ccccc1) + [NH]c1nn[nH]n1,67.3

CCCOC(=O)CCC:

bond,radicals formed,enthalpy of homolysis (kcal/mol)
C-H,[CH2]CCOC(=O)CCC + hydrogen atom ([H]),101.8
C-H,[CH2]CCC(=O)OCCC + hydrogen atom ([H]),101.7
C-O,CCC[O] + CCC[C]=O,100.1
C-H,C[CH]COC(=O)CCC + hydrogen atom ([H]),99.7
C-H,C[CH]CC(=O)OCCC + hydrogen atom ([H]),99.2
C-H,CC[CH]OC(=O)CCC + hydrogen atom ([H]),98.2
C-H,CC[CH]C(=O)OCCC + hydrogen atom ([H]),94.2
C-C,CCCO[C]=O + [CH2]CC,93.4
C-C,methyl radical ([CH3]) + [CH2]COC(=O)CCC,90.8
C-C,[CH2]CC(=O)OCCC + methyl radical ([CH3]),89.7
C-O,[CH2]CC + CCCC([O])=O,89.6
C-C,ethyl radical ([CH2]C) + [CH2]OC(=O)CCC,89.1
C-C,[CH2]C(=O)OCCC + ethyl radical ([CH2]C),85.8

CSC1CCC1C(C)(C)C:

bond,radicals formed,enthalpy of homolysis (kcal/mol)
C-H,[CH2]C(C)(C)C1CCC1SC + hydrogen atom ([H]),101.9
C-H,CSC1C[CH]C1C(C)(C)C + hydrogen atom ([H]),100.0
C-H,CSC1[CH]CC1C(C)(C)C + hydrogen atom ([H]),99.6
C-H,CSC1CC[C]1C(C)(C)C + hydrogen atom ([H]),97.5
C-H,[CH2]SC1CCC1C(C)(C)C + hydrogen atom ([H]),93.3
C-H,CS[C]1CCC1C(C)(C)C + hydrogen atom ([H]),92.6
C-C,CSC1[CH]CC1 + tert-butyl radical (C[C](C)C),87.3
C-C,CSC1CCC1[C](C)C + methyl radical ([CH3]),86.4
C-S,C[S] + CC(C)(C)C1[CH]CC1,74.7
C-S,methyl radical ([CH3]) + CC(C)(C)C1CCC1[S],73.2

COC(=O)COC(F)(F)F:

bond,radicals formed,enthalpy of homolysis (kcal/mol)
C-F,COC(=O)CO[C](F)F + fluorine atom ([F]),127.5
C-O,COC(=O)C[O] + F[C](F)F,104.1
C-O,methoxy radical (C[O]) + O=[C]COC(F)(F)F,100.3
C-H,[CH2]OC(=O)COC(F)(F)F + hydrogen atom ([H]),100.1
C-H,COC(=O)[CH]OC(F)(F)F + hydrogen atom ([H]),92.8
C-O,[CH2]C(=O)OC + [O]C(F)(F)F,90.0
C-O,methyl radical ([CH3]) + [O]C(=O)COC(F)(F)F,90.0
C-C,CO[C]=O + [CH2]OC(F)(F)F,89.6